Conformers (calculated, isolated molecules, atoms numbered as in the SMILES, hydrogens last, from a machine-learned potential, ±0.1 kcal/mol)

**COC(=O)N(COc1cc(C)cc(Cl)n1)[C@@]12CCN[C@H]1SCC2**

conformer: shape, relative energy (kcal/mol)
- 1: C1-O2-C3-O4 1°; O2-C3-N5-C6 4°; C3-N5-C6-O7 76°; N5-C6-O7-C8 170°; C6-O7-C8-C9 -176°, 0.00
- 2: C1-O2-C3-O4 0°; O2-C3-N5-C6 4°; C3-N5-C6-O7 76°; N5-C6-O7-C8 170°; C6-O7-C8-C9 -175°, 0.05
- 3: C1-O2-C3-O4 -2°; O2-C3-N5-C6 -16°; C3-N5-C6-O7 -71°; N5-C6-O7-C8 -163°; C6-O7-C8-C9 173°, 0.12
- 4: C1-O2-C3-O4 0°; O2-C3-N5-C6 -177°; C3-N5-C6-O7 78°; N5-C6-O7-C8 169°; C6-O7-C8-C9 -177°, 1.99
- 5: C1-O2-C3-O4 -1°; O2-C3-N5-C6 167°; C3-N5-C6-O7 -75°; N5-C6-O7-C8 -157°; C6-O7-C8-C9 173°, 2.25

**O=C(CBr)c1nc(Br)c(/C(S)=N\O)nc1Cl**

- 1: O1-C2-C3-Br4 114°; O1-C2-C5-N6 147°; C7-C9-C10-S11 106°; C9-C10-S11-H19 36°; C10-N12-O13-H20 -180°, 0.00
- 2: O1-C2-C3-Br4 114°; O1-C2-C5-N6 144°; C7-C9-C10-S11 -105°; C9-C10-S11-H19 -36°; C10-N12-O13-H20 -180°, 0.15
- 3: O1-C2-C3-Br4 115°; O1-C2-C5-N6 142°; C7-C9-C10-S11 107°; C9-C10-S11-H19 -179°; C10-N12-O13-H20 179°, 0.19
- 4: O1-C2-C3-Br4 116°; O1-C2-C5-N6 145°; C7-C9-C10-S11 -104°; C9-C10-S11-H19 178°; C10-N12-O13-H20 -180°, 0.31

**CSc1nncc(CN(C)CCO)n1**

- 1: C1-S2-C3-N4 -1°; C6-C7-C8-N9 60°; C7-C8-N9-C10 71°; C8-N9-C11-C12 80°; N9-C11-C12-O13 54°; hydrogen bond O13-H···N9 2.22 Å, 0.00
- 2: C1-S2-C3-N4 0°; C6-C7-C8-N9 -56°; C7-C8-N9-C10 166°; C8-N9-C11-C12 161°; N9-C11-C12-O13 -54°; hydrogen bond O13-H···N9 2.25 Å, 0.09
- 3: C1-S2-C3-N4 1°; C6-C7-C8-N9 86°; C7-C8-N9-C10 62°; C8-N9-C11-C12 -156°; N9-C11-C12-O13 54°; hydrogen bond O13-H···N9 2.23 Å, 0.75
- 4: C1-S2-C3-N4 0°; C6-C7-C8-N9 -93°; C7-C8-N9-C10 64°; C8-N9-C11-C12 -157°; N9-C11-C12-O13 52°; hydrogen bond O13-H···N9 2.21 Å, 0.78
- 5: C1-S2-C3-N4 1°; C6-C7-C8-N9 93°; C7-C8-N9-C10 -65°; C8-N9-C11-C12 66°; N9-C11-C12-O13 51°; hydrogen bond O13-H···N9 2.20 Å, 0.81

**CC(C)(C)c1nc(Br)nc(COc2nnc(C#N)s2)c1O**

- 1: C1-C2-C5-N6 121°; N9-C10-C11-O12 76°; C10-C11-O12-C13 78°; C11-O12-C13-N14 1°; C10-C20-O21-H33 40°; hydrogen bond O21-H···N14 1.81 Å, 0.00
- 2: C1-C2-C5-N6 123°; N9-C10-C11-O12 76°; C10-C11-O12-C13 78°; C11-O12-C13-N14 0°; C10-C20-O21-H33 39°; hydrogen bond O21-H···N14 1.81 Å, 0.01
- 3: C1-C2-C5-N6 176°; N9-C10-C11-O12 75°; C10-C11-O12-C13 78°; C11-O12-C13-N14 1°; C10-C20-O21-H33 41°; hydrogen bond O21-H···N14 1.81 Å, 2.63
- 4: C1-C2-C5-N6 0°; N9-C10-C11-O12 135°; C10-C11-O12-C13 -178°; C11-O12-C13-N14 -2°; C10-C20-O21-H33 21°, 5.51

**C#CC[C@@H](O)/C=C/C(=O)c1ccc(Cl)cc1**

- 1: C2-C3-C4-O5 58°; C3-C4-O5-H21 -54°; C3-C4-C6-C7 -121°; C6-C7-C8-O9 9°; C7-C8-C10-C11 14°, 0.00
- 2: C2-C3-C4-O5 -57°; C3-C4-O5-H21 50°; C3-C4-C6-C7 -128°; C6-C7-C8-O9 7°; C7-C8-C10-C11 15°, 0.71
- 3: C2-C3-C4-O5 177°; C3-C4-O5-H21 -174°; C3-C4-C6-C7 -111°; C6-C7-C8-O9 15°; C7-C8-C10-C11 -165°, 1.56
- 4: C2-C3-C4-O5 -60°; C3-C4-O5-H21 62°; C3-C4-C6-C7 5°; C6-C7-C8-O9 -18°; C7-C8-C10-C11 164°, 1.64
- 5: C2-C3-C4-O5 -180°; C3-C4-O5-H21 -176°; C3-C4-C6-C7 -110°; C6-C7-C8-O9 150°; C7-C8-C10-C11 152°, 1.74

**COc1ccc2cc(CO)oc2c1**

- 1: C1-O2-C3-C4 -180°; C7-C8-C9-O10 114°; C8-C9-O10-H22 56°, 0.00
- 2: C1-O2-C3-C4 -1°; C7-C8-C9-O10 113°; C8-C9-O10-H22 57°, 0.63
- 3: C1-O2-C3-C4 180°; C7-C8-C9-O10 1°; C8-C9-O10-H22 -179°, 1.53